**Calculated conformers (isolated molecules, atoms numbered as in the SMILES, hydrogens last, machine-learned potential, ±0.1 kcal/mol)**

C=C[C@H]1CC[C@H]2NCCC[C@@H](/C=N/c3ccc(Cl)cc3)[C@@H]2C1

conformer: shape, relative energy (kcal/mol)
- 1: C1-C2-C3-C4 -135°; C10-C11-C12-N13 -106°; C12-N13-C14-C15 -137°; C2 on C3 axial; N7 on C6 equatorial; C11 on C21 equatorial, 0.00
- 2: C1-C2-C3-C4 10°; C10-C11-C12-N13 -98°; C12-N13-C14-C15 -48°; C2 on C3 axial; N7 on C6 equatorial; C11 on C21 equatorial, 0.08
- 3: C1-C2-C3-C4 12°; C10-C11-C12-N13 -111°; C12-N13-C14-C15 136°; C2 on C3 axial; N7 on C6 equatorial; C11 on C21 equatorial, 0.58
- 4: C1-C2-C3-C4 10°; C10-C11-C12-N13 12°; C12-N13-C14-C15 -47°; C2 on C3 axial; N7 on C6 equatorial; C11 on C21 equatorial, 2.08
- 5: C1-C2-C3-C4 -132°; C10-C11-C12-N13 -118°; C12-N13-C14-C15 -135°, 3.61

C=C[C@H]1CC[C@H]2NCCC[C@@]12/N=C/c1cnsn1

- 1: C1-C2-C3-C4 8°; C10-C11-N12-C13 -108°; N12-C13-C14-C15 0°; C5 on C6 axial; N12 on C11 axial; C3 on C11 equatorial, 0.00
- 2: C1-C2-C3-C4 135°; C10-C11-N12-C13 17°; N12-C13-C14-C15 0°; C5 on C6 axial; N12 on C11 axial; C3 on C11 equatorial, 0.85
- 3: C1-C2-C3-C4 -158°; C10-C11-N12-C13 -111°; N12-C13-C14-C15 2°; C5 on C6 axial; N12 on C11 axial; C3 on C11 equatorial, 2.65
- 4: C1-C2-C3-C4 126°; C10-C11-N12-C13 -129°; N12-C13-C14-C15 -1°; C5 on C6 equatorial; N12 on C11 equatorial; C3 on C11 axial, 2.97

C=C[C@H]1CC[C@@H]2NCCC[C@]12/N=C/c1cnsn1

- 1: C1-C2-C3-C4 -7°; C10-C11-N12-C13 111°; N12-C13-C14-C15 2°; C5 on C6 axial; N12 on C11 axial; C3 on C11 equatorial, 0.00
- 2: C1-C2-C3-C4 125°; C10-C11-N12-C13 112°; N12-C13-C14-C15 -4°; C5 on C6 axial; N12 on C11 axial; C3 on C11 equatorial, 0.47
- 3: C1-C2-C3-C4 -11°; C10-C11-N12-C13 128°; N12-C13-C14-C15 -1°; C5 on C6 axial; N12 on C11 axial; C3 on C11 equatorial, 1.39
- 4: C1-C2-C3-C4 125°; C10-C11-N12-C13 128°; N12-C13-C14-C15 -3°; C5 on C6 axial; N12 on C11 axial; C3 on C11 equatorial, 1.64
- 5: C1-C2-C3-C4 -2°; C10-C11-N12-C13 -45°; N12-C13-C14-C15 -1°, 2.97

C=C[C@H]1CC[C@@H]2NCCC[C@]12/N=C\c1cnsn1

- 1: C1-C2-C3-C4 121°; C10-C11-N12-C13 138°; N12-C13-C14-C15 -94°; C5 on C6 axial; N12 on C11 axial; C3 on C11 equatorial, 0.00
- 2: C1-C2-C3-C4 -10°; C10-C11-N12-C13 -63°; N12-C13-C14-C15 173°; C5 on C6 axial; N12 on C11 axial; C3 on C11 equatorial, 1.21
- 3: C1-C2-C3-C4 108°; C10-C11-N12-C13 -83°; N12-C13-C14-C15 34°, 1.71
- 4: C1-C2-C3-C4 -92°; C10-C11-N12-C13 -83°; N12-C13-C14-C15 -146°, 2.45